**Geometry (computed, isolated molecules, Å, at the energy minimum)**

19
C6H10OS2
H -3.15 -0.31 1.10
O 1.59 -2.31 -0.39
C 0.15 -0.17 0.32
C 2.38 0.06 -1.16
H -2.46 1.80 -0.33
H -1.75 2.01 1.26
C -0.36 1.18 -0.21
H 0.02 -2.90 0.81
S 1.01 -1.09 -1.00
S -1.14 -2.52 1.38
H -0.43 1.12 -1.30
C -1.77 1.36 0.38
H 2.86 0.17 -0.19
C -2.15 -0.04 0.78
H 2.03 1.02 -1.54
H 0.87 -0.10 1.14
H 3.07 -0.39 -1.87
C -1.11 -0.88 0.77
H 0.32 1.99 0.04
SMILES: C[S@@](=O)[C@H]1CCC=C1S

29
C12H12N2O3
O 2.46 -1.33 -0.61
C -2.66 0.88 -1.16
C -1.16 -0.95 -1.65
C 2.41 -0.14 -0.39
C -2.01 0.07 -2.09
C -0.97 -1.16 -0.30
O 0.93 -0.99 2.13
H 2.87 -1.41 1.84
H -2.07 0.05 2.71
C 2.29 -0.52 2.00
H -2.97 1.30 0.91
H 2.79 0.53 -2.37
C -1.63 -0.35 0.64
H -0.30 -1.93 0.04
C -2.47 0.67 0.19
C -2.19 0.29 -3.49
N 2.44 0.36 0.89
H -0.64 -1.57 -2.37
O 0.31 1.09 2.72
H -3.32 1.67 -1.51
C 0.03 -0.04 2.40
H 2.72 1.86 -1.18
H -1.44 -1.59 2.39
H 2.57 -0.00 2.91
C -1.37 -0.54 2.12
C 2.29 0.90 -1.47
H 1.24 1.05 -1.70
H 2.19 1.33 1.04
N -2.34 0.48 -4.63
SMILES: CC(=O)NCOC(=O)Cc1ccc(C#N)cc1

29
C14H14O
C 4.66 0.54 1.94
H 5.47 -0.09 1.57
H -2.46 -1.23 -3.27
H 4.53 0.34 3.00
C 3.39 0.28 1.17
H 0.26 -1.24 -2.97
C 1.01 -0.15 -0.28
C 3.42 -0.14 -0.16
C 2.15 0.49 1.76
C -3.77 -0.14 -0.81
C -1.89 -0.90 -2.42
H -3.21 1.68 0.33
H 2.31 -0.68 -1.90
O -1.39 -0.08 -0.41
C -0.47 -0.90 -2.26
H -3.31 -0.61 1.30
H 2.09 0.81 2.79
H 4.98 1.58 1.83
C -0.21 -0.39 -1.02
C 0.97 0.28 1.05
C 2.26 -0.35 -0.87
C -2.40 -0.39 -1.27
H -4.99 1.59 -0.10
H -4.52 -0.41 -1.53
H 4.38 -0.31 -0.64
C -4.12 -0.32 0.65
C -4.06 1.06 0.07
H 0.01 0.44 1.53
H -5.08 -0.74 0.88
SMILES: Cc1ccc(-c2ccc(C3CC3)o2)cc1

30
C11H17NS
H 3.41 0.09 -0.48
H 1.55 0.44 -2.22
H 1.75 -1.99 0.56
C 2.70 0.52 0.23
S -2.77 0.58 -0.05
C 0.88 2.68 1.34
H 1.16 2.82 0.30
H -1.83 -2.89 -0.14
C -3.36 -1.65 -1.16
C 1.39 -1.48 -0.33
C -2.28 -1.91 -0.28
H 2.99 0.19 1.23
C -3.73 -0.33 -1.14
H -3.84 -2.39 -1.78
H -4.52 0.15 -1.70
C 0.28 0.37 1.00
N 0.12 1.48 1.61
H 0.44 -1.92 -0.63
C 1.29 0.03 -0.12
H 1.79 2.69 1.94
H 2.11 -1.68 -1.13
H -0.28 -1.67 1.52
C -0.73 -0.69 1.40
H 0.28 3.53 1.65
C 0.82 0.65 -1.44
H -1.13 -0.38 2.36
H -0.14 0.23 -1.74
C -1.84 -0.80 0.39
H 0.70 1.73 -1.37
H 2.81 1.60 0.18
SMILES: C/N=C(/Cc1cccs1)C(C)(C)C